Computed reaction thermochemistry (isolated molecules, 298.15 K, from a machine-learned potential, ±3 kJ/mol):

| reaction | type | heat of reaction (kJ/mol) | Gibbs energy of reaction (kJ/mol) |
| --- | --- | --- | --- |
| C#CN1CCN(C(C)C)CC1 + chlorine (ClCl) = C#CN1CCN(C(C)C)CC1Cl + hydrogen chloride (Cl) | chlorination of a saturated carbon | -123 | -120 |
| C#CN1CCN(C(C)C)CC1 + methane (C) = C#CN1CCN(CC)CC1 + ethane (CC) | exchange of groups with methane | 15 | 10 |
| C#CN1CCN(C(C)C)CC1 + hydrogen ([H][H]) = C=CN1CCN(C(C)C)CC1 | hydrogenation of the C#C bond to C=C | -198 | -160 |
| C#CN1CCN(C(C)C)CC1 + chlorine (ClCl) = C#CN1CCN(C(C)CCl)CC1 + hydrogen chloride (Cl) | chlorination of a saturated carbon | -118 | -115 |
| C#CN1CCN(C(N)=O)CC1 + hydrogen ([H][H]) = C=CN1CCN(C(N)=O)CC1 | hydrogenation of the C#C bond to C=C | -196 | -156 |
| C#CN1CCN(C(N)=O)CC1 + water (O) = C#CN1CCN(C(=O)O)CC1 + ammonia (N) | hydrolysis of the C(=O)-N bond | -8 | -8 |
| C#CN1CCN(C(N)=O)CC1 + chlorine (ClCl) = C#CN1CCN(C(N)=O)CC1Cl + hydrogen chloride (Cl) | chlorination of a saturated carbon | -121 | -117 |
| C#CN1CCN(C(N)=O)CC1 + chlorine (ClCl) = C#CN1CCN(C(N)=O)C(Cl)C1 + hydrogen chloride (Cl) | chlorination of a saturated carbon | -137 | -134 |